# Geometry (computed, isolated molecules, Å, at the energy minimum)

43
C14H21N3O4S
C -1.388 2.939 -2.225
H 1.223 0.028 0.558
C 2.831 -1.007 2.535
C 0.448 -1.645 -0.409
H 3.135 0.007 2.260
H 3.729 -1.529 2.868
H 0.753 0.790 2.935
H -0.293 -1.988 2.255
N -0.982 4.709 -0.962
H 2.979 -1.716 0.497
O 0.514 -1.166 -1.518
C -0.070 -0.955 1.972
H -0.219 0.439 -4.674
C 1.805 -0.936 3.660
N -1.093 3.683 -0.163
H -2.063 -0.278 2.379
O -1.924 2.724 -4.700
H -1.868 -0.958 0.774
C 0.528 -0.251 3.188
H 2.012 -2.743 1.551
C -1.391 -0.316 1.518
H -0.871 1.858 1.584
H 0.173 0.529 -2.936
H -1.867 0.576 -1.025
H -0.990 -4.463 -0.976
C 0.971 -0.996 0.846
H 0.204 -3.681 -2.050
S -1.656 1.870 -3.586
C -1.500 1.314 -0.328
H 2.221 -0.408 4.519
C -0.596 -3.519 -1.333
H -0.212 -0.228 3.991
H -1.379 -2.927 -1.800
N -1.340 2.595 -0.909
H -1.119 4.959 -3.081
C 2.251 -1.704 1.310
O -0.093 -2.847 -0.171
O -2.595 0.863 -3.192
C -1.155 4.292 -2.240
C -0.091 1.103 -3.822
H 0.642 1.873 -4.045
C -1.229 1.058 0.949
H 1.566 -1.950 3.994

Structure: COC(=O)[C@@H]1CCCC[C@H]1C/C=C/n1nncc1S(C)(=O)=O

49
C15H26N4O3S
H -1.141 -3.057 -2.483
H 3.294 1.016 1.386
O 0.468 -1.667 0.367
H 2.060 1.532 4.878
C -1.067 1.315 -3.784
C 0.628 1.747 1.722
H 2.010 -0.611 3.626
H -0.472 1.590 -4.654
C 0.427 -0.808 1.218
O -0.287 -0.921 2.341
C 2.625 0.215 3.259
C 0.670 1.797 3.251
H -3.072 -3.188 -0.955
H -0.427 -2.995 2.359
N -1.291 -0.295 -1.954
N -2.626 -1.355 -0.539
C -0.788 2.048 1.242
H 1.349 -0.548 -2.136
H 1.603 0.457 -3.575
C -1.974 -1.447 -1.664
C -0.459 0.072 -3.138
H -0.023 1.059 3.656
H 1.368 0.617 0.061
H -2.086 1.111 -4.110
H -1.094 3.032 1.598
C 2.635 0.216 1.735
H -1.511 1.319 1.602
C -0.458 -1.047 -4.172
H 0.063 -1.932 -3.809
H -1.460 -1.325 -4.484
H -1.082 2.167 -3.108
N -2.047 -2.600 -2.457
C 1.241 0.467 1.133
H 3.637 0.051 3.630
H 3.033 -0.721 1.341
C 0.981 0.314 -2.692
C -1.581 0.504 -0.860
H 0.093 -0.683 -5.038
H -1.534 -2.079 3.422
C -1.070 -2.123 2.443
O -2.929 -3.536 -1.853
H 0.323 2.781 3.579
S -0.976 2.126 -0.567
H 1.063 1.199 -2.067
C 2.073 1.533 3.788
H -1.820 -2.139 1.657
N -2.382 -0.102 -0.027
H 1.277 2.552 1.356
H 2.738 2.346 3.479

Structure: COC(=O)[C@@H]1CCCC[C@@H]1CSc1nnc(NO)n1C(C)(C)C

49
C15H26N4O3S
C -1.519 -2.826 3.405
H 3.848 0.693 -0.535
H 2.724 3.447 0.490
H -5.471 -0.765 0.019
H 0.338 -2.389 -0.494
H -1.898 -2.783 -0.047
H 3.429 4.123 -1.702
H -4.686 0.806 -0.307
N 1.528 1.297 -1.852
H -0.355 -1.326 4.434
H 0.975 -2.554 1.148
S 1.802 -0.633 0.146
H 0.557 -2.265 3.277
C 2.016 2.727 0.081
H -2.523 -4.110 1.988
C -0.639 -0.696 2.394
C -0.789 -1.265 0.982
C 3.872 1.564 -1.186
H 1.914 1.906 0.785
H -2.462 -2.366 3.706
C 0.510 -1.865 0.444
H 4.204 1.250 -2.175
H -1.077 -0.468 0.299
C -1.683 -3.418 2.007
C -3.279 -1.720 1.094
H 0.173 0.033 2.409
H 4.603 2.264 -0.783
O -3.423 -0.628 0.327
C 2.519 2.263 -1.285
H 1.655 1.284 -5.212
C -1.898 -2.333 0.951
N 0.752 2.409 -3.921
H -4.979 0.265 1.371
N 0.201 -0.481 -2.018
H -0.789 -3.987 1.743
H -1.554 -0.150 2.644
H -1.313 -3.624 4.120
C 2.679 3.490 -2.175
C -0.409 -1.781 3.444
H 1.050 3.219 -0.027
H -0.123 2.335 -4.429
H 1.755 4.051 -2.263
C -4.730 -0.047 0.360
O -4.171 -2.163 1.774
C 1.139 0.095 -1.303
O 1.796 2.183 -4.884
H 3.023 3.229 -3.172
N -0.040 0.335 -3.094
C 0.746 1.371 -2.981

Structure: COC(=O)[C@@H]1CCCC[C@H]1CSc1nnc(NO)n1C(C)(C)C

37
C13H15F3N2O3S
H 0.212 0.380 -0.279
H 3.787 -2.713 -0.621
N -0.013 1.198 1.984
F 0.185 3.417 0.315
C -1.849 -0.269 -0.237
H -3.342 0.574 -1.540
H 0.958 -1.263 4.048
C 0.529 1.955 4.179
H -0.110 -1.415 -3.563
N 0.830 0.725 4.593
F -0.878 5.033 1.244
H 3.450 -4.201 -1.551
O 1.911 -2.902 -1.485
C -0.353 -0.552 -0.231
C 1.557 -1.609 -1.435
C -1.877 -0.477 -2.736
H -2.096 0.367 0.612
H -2.434 -1.418 -2.695
O 2.347 -0.700 -1.436
C -0.383 -0.769 -2.727
H 0.615 2.775 4.876
H -1.778 1.367 -1.629
C 0.712 -0.264 3.715
C -2.267 0.392 -1.546
O -0.178 3.456 2.521
F -1.816 3.112 1.040
H 3.763 -2.655 -2.391
C 0.289 -0.032 2.400
C -0.665 3.730 1.281
C 0.057 -1.433 -1.414
S 0.168 -1.387 1.298
H -2.387 -1.213 -0.110
H -2.148 0.013 -3.672
H 0.179 0.161 -2.838
C 0.112 2.158 2.871
C 3.326 -3.125 -1.514
H -0.411 -2.416 -1.326

Structure: COC(=O)[C@@H]1CCCC[C@H]1Sc1cncc(OC(F)(F)F)n1

55
C19H32O4
H 3.193 -1.700 -2.121
C -2.697 1.520 -0.699
H -1.792 -0.571 0.257
C 2.311 -1.228 -1.687
C 0.480 1.956 -2.956
H -1.984 3.570 1.104
C 0.235 0.036 0.217
O -2.547 2.342 -1.570
H -2.259 -0.193 2.659
O -3.568 0.506 -0.796
H 1.093 2.841 -3.090
H 3.334 -1.049 0.931
C -1.967 1.497 0.637
H 1.231 -1.637 2.299
H -4.755 1.271 -2.321
H 2.954 -2.719 1.349
H -0.847 3.153 -0.142
H 1.432 0.344 1.944
C 1.651 -3.452 -0.890
C -1.203 0.153 0.824
H 2.264 0.660 0.453
C 1.904 -2.009 -0.434
H -0.344 2.297 2.737
H 2.561 -3.874 -1.321
C -0.089 2.843 1.827
H -0.229 -1.950 -0.355
H 0.871 -3.482 -1.651
H 1.380 2.868 0.286
H -0.573 2.187 -3.088
H 2.039 2.588 1.882
C -4.185 0.377 -2.081
H -2.772 1.442 1.376
H 1.525 -1.242 -2.441
C 3.106 -2.030 0.519
H -1.667 -2.379 1.755
C 0.576 -1.504 0.237
H -4.838 -0.485 -2.004
H 0.778 1.173 -3.649
C 0.458 -2.068 1.660
H 1.348 -4.097 -0.065
H -0.899 -2.198 3.325
C 1.320 0.824 0.971
C -1.251 -0.345 2.269
H -0.574 0.215 2.915
C -1.235 2.828 0.823
O -0.703 -0.149 -1.992
C -0.899 -1.823 2.300
O 0.718 1.532 -1.605
C 1.210 2.330 1.218
H 3.986 -2.371 -0.029
H 0.655 -3.140 1.633
C 0.040 0.440 -1.240
H 2.570 -0.192 -1.472
H -3.421 0.217 -2.837
H 0.075 3.879 2.132

Structure: COC(=O)[C@@H]1CCCC[C@@]2(C(=O)OC)[C@@H](C(C)(C)C)CCC[C@@H]12